Computed vibrations (gas phase, harmonic):

C=C(C)CO[SiH2]c1ccc(F)cc1, C10H13FOSi:

Vibrational wavenumbers, cm⁻¹: 26, 39, 48, 74, 102, 156, 171, 177, 216, 277, 332, 380, 393, 408, 412, 419, 523, 555, 628, 629, 656, 711, 725, 793, 797, 834, 838, 840, 841, 915, 928, 949, 964, 979, 985, 995, 1037, 1061, 1087, 1110, 1123, 1138, 1186, 1269, 1285, 1297, 1329, 1332, 1396, 1416, 1420, 1455, 1483, 1498, 1512, 1540, 1626, 1642, 1705, 2226, 2270, 3026, 3035, 3080, 3102, 3131, 3138, 3170, 3177, 3212, 3213, 3227
Zero-point energy: 128.2 kcal/mol
Entropy at 298.15 K (vibrations below 60 cm^-1 counted as 60): 488.8 J/(mol K)
Rotational constants (GHz): 1.184, 0.433, 0.375

C=C(C)[SiH2]OCC#CC, C7H12OSi:

Vibrational wavenumbers, cm⁻¹: 5, 29, 48, 72, 109, 164, 171, 189, 222, 259, 327, 354, 357, 426, 524, 628, 648, 711, 763, 777, 788, 914, 954, 957, 968, 1024, 1031, 1054, 1060, 1067, 1119, 1175, 1259, 1296, 1402, 1407, 1419, 1444, 1488, 1490, 1492, 1503, 1509, 1653, 2223, 2267, 2319, 3021, 3023, 3047, 3093, 3093, 3105, 3113, 3119, 3126, 3203
Zero-point energy: 105.8 kcal/mol
Entropy at 298.15 K (vibrations below 60 cm^-1 counted as 60): 460.9 J/(mol K)
Rotational constants (GHz): 1.541, 1.073, 0.744